Geometry (computed, gas phase, Å, at the energy minimum):

**C=C[C@H](O/C=C\OC(C)=O)[C@H]1CO1, C9H12O4**

Rotational constants (GHz): 1.357, 0.362, 0.315

25
C=C[C@H](O/C=C\OC(C)=O)[C@H]1CO1 C9H12O4
H 1.659 -1.902 -1.596
H -2.634 1.097 -0.438
H 1.529 0.551 -1.538
C -2.522 2.114 -0.094
H 2.837 1.711 1.944
H 0.336 1.390 1.987
C 2.238 2.102 1.133
C -1.086 -4.191 0.118
O -0.127 -2.152 -0.521
H -1.207 3.665 0.449
H -3.414 2.693 0.092
C 0.054 -3.499 -0.562
C 0.763 -0.055 -1.070
H -2.025 -3.883 -0.336
H -0.957 -5.264 0.033
C -0.026 1.924 -0.113
O -0.296 0.590 -0.514
H 0.555 2.438 -0.889
O 1.003 -4.028 -1.072
C 0.854 -1.381 -1.108
O 1.368 3.181 1.493
C -1.319 2.647 0.098
H -1.113 -3.898 1.165
H 2.740 2.224 0.182
C 0.789 1.923 1.158

**C=C[C@H](O/C=C\OC(C)=O)[C@@H]1CO1, C9H12O4**

Rotational constants (GHz): 1.480, 0.356, 0.298

25
C=C[C@H](O/C=C\OC(C)=O)[C@@H]1CO1 C9H12O4
H 1.769 3.080 -1.869
C 1.203 2.282 -1.412
H -1.261 -1.655 2.296
C -1.003 -0.547 0.508
H -0.221 2.204 -2.954
H -1.932 -0.867 0.057
C -0.739 -0.469 -2.421
H -2.423 0.289 -3.622
H 2.936 -0.960 3.297
C -1.700 -0.512 -3.520
C 0.826 -1.038 3.513
H 0.211 -0.981 -2.528
C 2.171 -0.545 3.950
H 1.540 1.888 -0.466
O -0.211 0.305 -0.199
O 0.553 -0.595 2.260
C 0.111 1.803 -2.003
H 2.351 -0.849 4.975
H -1.768 1.032 -1.341
C -0.731 0.691 -1.460
H 2.213 0.538 3.861
O -1.877 -1.334 -2.364
H -1.448 -1.045 -4.427
C -0.651 -0.990 1.712
O 0.083 -1.728 4.155

**C=C[C@H](O/C=C/OC(C)=O)OC(C)=O, C9H12O5**

Rotational constants (GHz): 1.106, 0.318, 0.275

26
C=C[C@H](O/C=C/OC(C)=O)OC(C)=O C9H12O5
H -0.312 -2.320 0.532
H 3.499 -3.887 2.511
C -1.271 0.900 -1.353
H 1.084 -0.122 -1.158
H 3.838 -2.199 2.060
H -3.658 1.856 -3.664
H -1.861 2.278 -3.600
O -1.418 1.471 -0.049
C -2.705 1.760 -3.165
O 0.665 2.346 -0.150
H -0.462 1.417 -1.868
H -3.410 0.512 -1.615
O 1.770 -2.035 0.448
H 3.882 -3.446 0.825
H -0.749 1.712 2.489
C 3.384 -3.134 1.739
O 1.014 -3.405 2.075
C 0.279 -0.730 -0.765
C -2.574 1.036 -2.059
C 0.470 -1.719 0.099
O -0.987 -0.465 -1.222
H 0.172 3.210 2.214
C 1.928 -2.908 1.477
C -0.355 2.146 0.456
C -0.642 2.591 1.856
H -1.581 3.137 1.886

**C=C[C@H](O/C=C/OC(C)=O)SC, C8H12O3S**

Rotational constants (GHz): 1.671, 0.356, 0.327

24
C=C[C@H](O/C=C/OC(C)=O)SC C8H12O3S
H -2.004 -0.849 -0.045
C -1.075 -0.299 -0.037
H -1.054 0.093 3.585
H -1.645 -1.162 -4.664
S 2.072 -0.171 0.933
H 1.130 -2.143 1.938
C -0.507 0.112 -1.168
C 0.533 0.687 1.399
H 2.903 -2.131 1.922
H 2.026 -1.170 3.132
C -0.641 0.305 -3.489
C 2.014 -1.534 2.108
C -1.478 -0.088 -4.667
H 0.495 1.551 0.727
H -0.980 0.218 -5.579
C 0.598 1.149 2.819
H -2.449 0.399 -4.594
O -0.619 -0.107 1.230
O 0.359 0.969 -3.523
H 0.428 0.630 -1.284
O -1.179 -0.188 -2.346
H 1.419 1.823 3.027
H -0.110 1.138 4.791
C -0.235 0.768 3.784

**C=C[C@H](O/C=C/OC(C)=O)c1ccc(C#N)cc1, C14H13NO3**

Rotational constants (GHz): 0.431, 0.291, 0.193

31
C=C[C@H](O/C=C/OC(C)=O)c1ccc(C#N)cc1 C14H13NO3
C 0.719 2.614 1.011
H -1.290 -2.705 -0.759
O 2.648 -1.898 1.449
C 0.458 -1.786 -0.026
H 1.215 -4.042 3.109
C -1.581 1.406 0.002
H 1.162 -0.976 0.040
H -2.467 0.933 -0.399
C -0.520 2.857 1.602
H 1.763 1.554 -0.529
C 0.799 1.760 -0.081
O -1.073 -0.903 -1.658
C 2.014 -4.031 2.370
C -0.264 0.252 -1.806
H 0.779 -0.058 -1.946
H 1.607 3.080 1.413
C -0.635 -1.847 -0.784
C 1.874 -2.814 1.510
H -0.186 1.913 -3.222
N -0.693 4.438 3.649
H -2.257 -0.310 -3.639
H -2.627 2.446 1.563
H 1.916 -4.928 1.763
C -0.613 3.731 2.735
C -1.673 2.249 1.097
C -1.714 0.604 -3.826
C -0.723 0.993 -3.028
O 0.723 -2.873 0.794
H 2.977 -4.011 2.866
H -1.992 1.198 -4.683
C -0.344 1.153 -0.589

**C=C[C@H](O/C=C/OC(C)=O)c1ccc(OC)cc1, C14H16O4**

Rotational constants (GHz): 0.453, 0.277, 0.193

34
C=C[C@H](O/C=C/OC(C)=O)c1ccc(OC)cc1 C14H16O4
C 1.469 -1.698 0.690
H 0.646 2.032 1.662
C 1.662 -1.113 1.871
C -1.479 0.190 -0.202
C -1.435 0.074 3.238
C -0.580 -0.358 2.079
H -2.960 1.256 4.061
O 2.556 -2.368 0.140
H 4.077 -4.214 -0.713
H 2.623 -1.156 2.363
H 4.293 -2.869 -1.825
C -0.677 0.538 0.873
H -1.254 -0.473 4.155
H -0.875 -1.376 1.791
C -0.909 2.225 -1.344
C 3.603 -3.652 -1.514
C 2.336 -3.020 -1.025
H -2.559 1.582 2.284
C -0.094 2.585 -0.267
C 0.014 1.751 0.830
O -0.946 3.110 -2.375
C -2.366 1.023 3.189
H 0.442 3.522 -0.316
O 1.269 -3.063 -1.577
H -2.015 -0.752 -0.187
H 3.380 -4.298 -2.355
C -1.609 1.024 -1.313
H -1.664 3.590 -4.185
C -1.769 2.776 -3.476
H -1.447 1.843 -3.941
H -2.814 2.689 -3.173
O 0.752 -0.421 2.601
H -2.239 0.719 -2.134
H 0.573 -1.696 0.095